Computed acidities (isolated molecules, 298.15 K, ±2 kJ/mol)

**CC(=O)CC(=O)C(=O)CCl**

ion formed                 atom  deprotonation enthalpy (kJ/mol)
CC(=O)[CH-]C(=O)C(=O)CCl   C     1374.0
CC(=O)CC(=O)C(=O)[CH-]Cl   C     1411.1
[CH2-]C(=O)CC(=O)C(=O)CCl  C     1450.4

**CC(=O)Oc1coc(Br)n1**

ion formed               atom  deprotonation enthalpy (kJ/mol)
[CH2-]C(=O)Oc1coc(Br)n1  C     1489.6

**COc1ccc(CSC(=O)C[Si](C)(C)C)cc1**

ion formed                           atom  deprotonation enthalpy (kJ/mol)
COc1ccc(CSC(=O)[CH-][Si](C)(C)C)cc1  C     1469.1

**CCc1nc(O)cs1**

ion formed       atom  deprotonation enthalpy (kJ/mol)
CCc1nc([O-])cs1  O     1457.6

**OCCc1cccn1B(O)O**

ion formed          atom  deprotonation enthalpy (kJ/mol)
[O-]B(O)n1cccc1CCO  O     1407.2